# Enthalpies of isomers (calculated, gas phase, 298.15 K)

## C5H8BrNO (±0.8 kJ/mol)

isomer: enthalpy above the lowest of these (kJ/mol)
NC(=O)[C@H]1CC[C@@H]1Br: 0
NC(=O)[C@H]1CC[C@H]1Br: 7

## C10H16N4O3S (±1.2 kJ/mol)

COC(=O)[C@H]1[C@H]([C@H](O)c2nn[nH]n2)SCC[C@@H]1C: 0
COC(=O)[C@H]1[C@H]([C@@H](O)c2nn[nH]n2)SCC[C@@H]1C: 1
COC(=O)[C@H]1[C@H]([C@@H](O)c2nn[nH]n2)SCC[C@H]1C: 7
COC(=O)[C@H]1[C@H]([C@H](O)c2nn[nH]n2)SCC[C@H]1C: 10

## C6H9BrF2N4O2 (±1 kJ/mol)

N#C[C@]1(Br)CN[C@](F)(NO)N1C[C@H](O)F: 0
N#C[C@]1(Br)CN[C@@](F)(NO)N1C[C@H](O)F: 9
N#C[C@]1(Br)CN[C@@](F)(NO)N1C[C@@H](O)F: 9
N#C[C@]1(Br)CN[C@](F)(NO)N1C[C@@H](O)F: 9

## C7H13NO2S (±0.9 kJ/mol)

C[C@]1(NO)C[C@H]2OCC[C@H]2S1: 0
C[C@]1(NO)C[C@@H]2OCC[C@@H]2S1: 1
C[C@]1(NO)C[C@@H]2OCC[C@H]2S1: 47
C[C@]1(NO)C[C@H]2OCC[C@@H]2S1: 48

## C7H13BO2S (±0.9 kJ/mol)

OB(O)[C@]12CCSC[C@H]1CC2: 0
OB(O)[C@]12CCSC[C@@H]1CC2: 24

## C10H10FN5O5S3 (±1.4 kJ/mol)

CO[C@]1(/N=N/c2cc(SC)co2)O[C@]1(F)S(=O)(=O)Nc1nncs1: 0
CO[C@]1(/N=N/c2cc(SC)co2)O[C@@]1(F)S(=O)(=O)Nc1nncs1: 3

## C12H15N3O2 (±1.1 kJ/mol)

Nc1ccc(/N=C/C2CCCC2)c([N+](=O)[O-])c1: 0
Nc1ccc(/N=C\C2CCCC2)c([N+](=O)[O-])c1: 8

## C7H11BrO3 (±2 kJ/mol)

CC(=O)C[C@H](Br)CCC(=O)O: 0
CC(=O)CC[C@H](Br)CC(=O)O: 4
COC(=O)C[C@H](Br)CC(C)=O: 47
O=C(OCBr)OCC1CCC1: 142